Reaction thermochemistry (computed, isolated molecules, 298.15 K, ±0.03 eV)

| reaction | type | heat of reaction (eV) | ΔG (eV) |
| --- | --- | --- | --- |
| CCC1CC(=O)OC1=O + C ⇌ CC + CC1CC(=O)OC1=O | exchange of groups with methane | 0.127 | 0.088 |
| CCC1CC(=O)OC1=O + ClCl ⇌ CCC1(Cl)CC(=O)OC1=O + Cl | chlorination of a saturated carbon | -1.163 | -1.122 |